# Calculated geometry (gas phase, Å, at the energy minimum)

25
C9H14SSi
C 1.1171 2.5030 -0.5728
C -0.0704 -0.1563 0.3348
H 1.2049 -1.0089 -2.5052
H 2.0248 2.3359 0.0087
C -1.0409 -2.1979 1.2527
C -1.1727 1.2249 -2.1501
H -1.5365 -3.1457 1.0896
C -0.7257 -1.7862 2.5474
H -1.7062 -3.7496 3.3297
Si 0.3710 0.8926 -1.1520
C 0.2318 0.2332 1.6442
C -0.0870 -0.5626 2.7382
H 0.7281 1.1783 1.8247
H 0.4194 3.0695 0.0453
H 0.1598 -0.2334 3.7390
C 1.6010 -0.0366 -2.2078
C -0.7151 -1.3899 0.1719
H -0.9368 1.7886 -3.0543
H -1.6564 0.2957 -2.4551
H -1.8956 1.8009 -1.5717
H 1.8380 0.5188 -3.1167
H 2.5303 -0.2102 -1.6645
H 1.3841 3.1253 -1.4282
H -0.9727 -1.7374 -0.8221
S -1.0945 -2.7519 3.9743
SMILES: C[Si](C)(C)c1ccc(S)cc1

24
C11H11NO
O -1.3920 -2.0025 2.8674
H 3.0097 0.7056 0.6819
C 1.3320 1.8686 0.7102
H 1.3754 2.2941 -1.9227
C -0.3731 -0.4731 1.3192
C 0.7539 1.4433 -1.6732
C 0.0914 0.7477 -2.7067
C -0.8790 -0.7292 -1.0574
H -1.2368 -0.8566 -3.1792
H -2.2317 -2.3455 -1.5172
H 0.1830 0.0115 2.1102
C -0.7142 -0.3161 -2.4008
N 2.3626 1.0627 1.3733
C -1.1923 -1.5353 1.6015
C -1.7159 -1.8232 -0.7223
H 0.6160 2.1812 1.4735
H -2.5095 -3.0555 0.8409
C -1.8762 -2.2215 0.5755
C 0.6223 1.0778 -0.3543
H 1.7255 2.7791 0.2480
H 0.2181 1.0633 -3.7325
C -0.2011 -0.0388 -0.0188
H -0.8674 -1.4766 3.4752
H 2.8994 1.6391 2.0080
SMILES: NCc1cccc2ccc(O)cc12

25
C7H11NO6
H -2.9428 2.4451 -0.6647
H -2.5678 2.1226 1.0529
H 2.3277 -0.8323 0.2431
C -0.2250 -1.8951 -0.4746
H 1.5318 -0.1519 -2.4997
H 1.2984 1.1882 1.8761
C -1.6579 -1.6967 -0.0129
H 2.1786 2.5835 1.2324
O 0.5525 -2.6145 0.1002
C -2.2706 1.9470 0.0231
H 1.9955 -1.7696 -1.8651
N 2.0581 -0.2214 -0.5088
H -1.2452 2.2725 -0.1342
C 1.7168 1.0755 -0.1866
H -1.1604 -2.8832 1.3958
C 2.0971 1.5022 1.2030
O 1.1334 1.7931 -0.9735
C -1.6642 -0.2501 0.4956
H -2.3493 -1.7897 -0.8476
O -2.3778 0.5458 -0.2887
O -1.9878 -2.6074 0.9839
C 1.4923 -0.8314 -1.6584
H 3.0301 1.0470 1.5286
O -1.0371 0.1009 1.4633
O 0.0737 -1.0802 -1.4832
SMILES: COC(=O)[C@H](O)C(=O)OCNC(C)=O